# Conformers, calculated (isolated molecules, atoms numbered as in the SMILES, hydrogens last, from a machine-learned potential, ±0.4 kJ/mol)

## Cc1c(Br)csc1OC(=O)[C@]1(N)CC[C@](Cl)(C(C)=O)CC1

conformer  shape                                                                                                                                                                              energy above the lowest (kJ/mol)
1          S6-C7-O8-C9 0°; C7-O8-C9-O10 0°; O8-C9-C11-N12 -178°; C9-C11-N12-H26 -52°; C14-C15-C17-C18 48°; C9 on C11 equatorial; N12 on C11 axial; Cl16 on C15 equatorial; C17 on C15 axial   0.00
2          S6-C7-O8-C9 6°; C7-O8-C9-O10 0°; O8-C9-C11-N12 79°; C9-C11-N12-H26 -61°; C14-C15-C17-C18 -175°; C9 on C11 axial; N12 on C11 equatorial; Cl16 on C15 axial; C17 on C15 equatorial   2.34
3          S6-C7-O8-C9 111°; C7-O8-C9-O10 0°; O8-C9-C11-N12 60°; C9-C11-N12-H26 -54°; C14-C15-C17-C18 46°; C9 on C11 equatorial; N12 on C11 axial; Cl16 on C15 equatorial; C17 on C15 axial   7.81
4          S6-C7-O8-C9 -107°; C7-O8-C9-O10 -1°; O8-C9-C11-N12 3°; C9-C11-N12-H26 -55°; C14-C15-C17-C18 45°; C9 on C11 equatorial; N12 on C11 axial; Cl16 on C15 equatorial; C17 on C15 axial  9.55
5          S6-C7-O8-C9 106°; C7-O8-C9-O10 -5°; O8-C9-C11-N12 -53°; C9-C11-N12-H26 65°; C14-C15-C17-C18 46°; C9 on C11 equatorial; N12 on C11 axial; Cl16 on C15 equatorial; C17 on C15 axial  11.42

## CN(C)[C@@H]1CCC(=O)[C@@H](CN)C1

conformer  shape                                                       energy above the lowest (kJ/mol)
1          C1-N2-C4-C5 -57°; C7-C9-C10-N11 -65°; C9-C10-N11-H27 74°    0.00
2          C1-N2-C4-C5 -173°; C7-C9-C10-N11 -65°; C9-C10-N11-H27 73°   1.58
3          C1-N2-C4-C5 -72°; C7-C9-C10-N11 -175°; C9-C10-N11-H27 -62°  2.62
4          C1-N2-C4-C5 66°; C7-C9-C10-N11 60°; C9-C10-N11-H27 165°     3.08
5          C1-N2-C4-C5 -160°; C7-C9-C10-N11 -67°; C9-C10-N11-H27 -60°  4.75

## CCc1cc[nH]c(=O)c1

conformer  shape             energy above the lowest (kJ/mol)
1          C1-C2-C3-C4 71°   0.00
2          C1-C2-C3-C4 180°  0.56

## CC(=O)[C@@H](CN)Cc1ccc(C(F)(F)F)cc1

conformer  shape                                                                                                                    energy above the lowest (kJ/mol)
1          C1-C2-C4-C5 130°; C2-C4-C5-N6 -55°; C4-C5-N6-H24 80°; C2-C4-C7-C8 60°; C4-C7-C8-C9 81°                                   0.00
2          C1-C2-C4-C5 156°; C2-C4-C5-N6 72°; C4-C5-N6-H24 174°; C2-C4-C7-C8 172°; C4-C7-C8-C9 93°; hydrogen bond N6-H···O3 2.27 Å  1.44
3          C1-C2-C4-C5 96°; C2-C4-C5-N6 66°; C4-C5-N6-H24 68°; C2-C4-C7-C8 67°; C4-C7-C8-C9 85°                                     2.74
4          C1-C2-C4-C5 148°; C2-C4-C5-N6 -56°; C4-C5-N6-H24 80°; C2-C4-C7-C8 177°; C4-C7-C8-C9 -78°                                 3.24
5          C1-C2-C4-C5 120°; C2-C4-C5-N6 -174°; C4-C5-N6-H24 -168°; C2-C4-C7-C8 65°; C4-C7-C8-C9 83°                                3.81

## CC(=O)/C=C\[C@@H](O)c1ccc(Cl)cc1

conformer  shape                                                                                                   energy above the lowest (kJ/mol)
1          C1-C2-C4-C5 164°; C4-C5-C6-O7 70°; C5-C6-O7-H21 -71°; C5-C6-C8-C9 63°; hydrogen bond O7-H···O3 1.95 Å   0.00
2          C1-C2-C4-C5 -166°; C4-C5-C6-O7 143°; C5-C6-O7-H21 178°; C5-C6-C8-C9 102°                                3.23
3          C1-C2-C4-C5 -157°; C4-C5-C6-O7 -63°; C5-C6-O7-H21 62°; C5-C6-C8-C9 39°; hydrogen bond O7-H···O3 1.85 Å  5.31
4          C1-C2-C4-C5 -161°; C4-C5-C6-O7 -57°; C5-C6-O7-H21 58°; C5-C6-C8-C9 54°; hydrogen bond O7-H···O3 1.81 Å  5.86

## COc1coc(C#N)n1

conformer  shape              energy above the lowest (kJ/mol)
1          C1-O2-C3-C4 -179°  0.00
2          C1-O2-C3-C4 0°     2.98